Electron affinities of radicals (calculated, gas phase, 298.15 K, from a machine-learned potential, ±2 kJ/mol)

radical                             anion                                electron affinity (kJ/mol)
NC(=O)[CH]CC(=O)S                   NC(=O)[CH-]CC(=O)S                   200.6
NC(=O)C[CH]C(=O)S                   NC(=O)C[CH-]C(=O)S                   255.9
NC(=O)CCC(=O)[S]                    NC(=O)CCC(=O)[S-]                    323.2
[NH]C(=O)CCC(=O)c1ccc(C(F)(F)F)cc1  [NH-]C(=O)CCC(=O)c1ccc(C(F)(F)F)cc1  323.6
NC(=O)[CH]CC(=O)c1ccc(C(F)(F)F)cc1  NC(=O)[CH-]CC(=O)c1ccc(C(F)(F)F)cc1  222.3
NC(=O)C[CH]C(=O)c1ccc(C(F)(F)F)cc1  NC(=O)C[CH-]C(=O)c1ccc(C(F)(F)F)cc1  282.4
[NH]C(=O)CCC(N)=O                   [NH-]C(=O)CCC(N)=O                   333.8
NC(=O)[CH]CC(N)=O                   NC(=O)[CH-]CC(N)=O                   197.6
N[CH]C(=O)CCC(=O)Cl                 N[CH-]C(=O)CCC(=O)Cl                 150.7
NCC(=O)[CH]CC(=O)Cl                 NCC(=O)[CH-]CC(=O)Cl                 241.2
NCC(=O)C[CH]C(=O)Cl                 NCC(=O)C[CH-]C(=O)Cl                 281.5